**Computed enthalpies of isomers (isolated molecules, 298.15 K)**

C7H11ClO3 (±0.9 kJ/mol)

isomer                         relative enthalpy (kJ/mol)
O=C(C[C@@H](O)CCl)C[C@H]1CO1   1
O=C(C[C@@H](O)CCl)C[C@@H]1CO1  0

C13H17ClO2 (±3 kJ/mol)

isomer                               relative enthalpy (kJ/mol)
CC(C)(C)C[C@@H](C(=O)O)c1ccc(Cl)cc1  3
CC(C)(C)[C@@H](Cc1ccc(Cl)cc1)C(=O)O  0

C7H11N2O5PS (±1.1 kJ/mol)

isomer                                  relative enthalpy (kJ/mol)
COC[P@@](c1cnoc1)[C@H](C=O)S(N)(=O)=O   8
COC[P@@](c1cnoc1)[C@@H](C=O)S(N)(=O)=O  0

C5H12BrNO (±1.5 kJ/mol)

isomer            relative enthalpy (kJ/mol)
N[C@@H](Br)CCCCO  0
NCCC[C@@H](Br)CO  12

C8H13F3 (±2 kJ/mol)

isomer                         relative enthalpy (kJ/mol)
CC(C)(CC1CC1)C(F)(F)F          111
C[C@H]1CC[C@H](C(F)(F)F)CC1    0
CC(C)C/C=C/CC(F)(F)F           82
FC(F)(F)CCCCC1CC1              121
CC[C@@H]1CC[C@@H](C(F)(F)F)C1  24
C[C@@H](CCC1CC1)C(F)(F)F       118
C[C@@H]1CCC[C@H](C(F)(F)F)C1   0
CC(C)(C)C/C=C/C(F)(F)F         84

C10H15FN4OS (±1.1 kJ/mol)

isomer                             relative enthalpy (kJ/mol)
NC[C@@H](Cc1nncnc1F)C[C@H]1CSCO1   0
NC[C@@H](Cc1nncnc1F)C[C@@H]1CSCO1  4

C14H26F3N3O3 (±1.4 kJ/mol)

isomer                                                    relative enthalpy (kJ/mol)
C[C@@](CCCO)(COC(F)(F)F)N(O)[C@@H]1C[C@@H]2NCC[C@H]2CN1   0
C[C@@](CCCO)(COC(F)(F)F)N(O)[C@@H]1C[C@H]2NCC[C@@H]2CN1   30
C[C@@](CCCO)(COC(F)(F)F)N(O)[C@@H]1C[C@H]2NCC[C@H]2CN1    8
C[C@@](CCCO)(COC(F)(F)F)N(O)[C@@H]1C[C@@H]2NCC[C@@H]2CN1  15

C5H9ClN2O2S2 (±0.9 kJ/mol)

isomer                                      relative enthalpy (kJ/mol)
CS[C@@H]1N[C@@](Cl)([N+](=O)[O-])C[C@H]1S   0
CS[C@@H]1N[C@](Cl)([N+](=O)[O-])C[C@H]1S    0
CS[C@@H]1N[C@](Cl)([N+](=O)[O-])C[C@@H]1S   1
CS[C@@H]1N[C@@](Cl)([N+](=O)[O-])C[C@@H]1S  5